**Calculated heats of reaction (isolated molecules, 298.15 K, machine-learned potential, ±0.03 eV)**

reaction	ΔH (eV)
CCOCC#N + methane, C -> ethane, CC + COCC#N	0.260
CS(=O)c1ccc[nH]1 + nitric acid, O[N+](=O)[O-] -> CS(=O)c1ccc([N+](=O)[O-])[nH]1 + water, O	-1.244